Deprotonation enthalpies, computed (gas phase, 298.15 K, from a machine-learned potential, ±1.9 kJ/mol):

C=C(C)CN=CB(O)O

ion formed,atom,deprotonation enthalpy (kJ/mol)
C=C(C)CN=CB([O-])O,O,1486

CCC(=O)N(C)COC

ion formed,atom,deprotonation enthalpy (kJ/mol)
C[CH-]C(=O)N(C)COC,C,1553

CC(C#N)CC#N

ion formed,atom,deprotonation enthalpy (kJ/mol)
CC(C#N)[CH-]C#N,C,1508
C[C-](C#N)CC#N,C,1515

C1CNC2CCC2C1

ion formed,atom,deprotonation enthalpy (kJ/mol)
C1C[N-]C2CCC2C1,N,1627

C#CCC(=O)Br

ion formed,atom,deprotonation enthalpy (kJ/mol)
C#C[CH-]C(=O)Br,C,1384
[C-]#CCC(=O)Br,C,1535

CCC(=O)S

ion formed,atom,deprotonation enthalpy (kJ/mol)
CCC(=O)[S-],S,1410
C[CH-]C(=O)S,C,1508

CC(C)C(C)CCS

ion formed,atom,deprotonation enthalpy (kJ/mol)
CC(C)C(C)CC[S-],S,1473